## Proton affinities, calculated (isolated molecules, 298.15 K, ±0.02 eV)

### ON=Cc1ncncn1

{"ion_formed": "ON=Cc1ncnc[nH+]1", "atom": "N", "proton_affinity_ev": 9.125}
{"ion_formed": "ON=Cc1nc[nH+]cn1", "atom": "N", "proton_affinity_ev": 8.976}
{"ion_formed": "O[NH+]=Cc1ncncn1", "atom": "N", "proton_affinity_ev": 8.913}

### COC(=N)COC(C)=O

{"ion_formed": "COC(=[NH2+])COC(C)=O", "atom": "N", "proton_affinity_ev": 9.681}
{"ion_formed": "COC(=N)COC(C)=[OH+]", "atom": "O", "proton_affinity_ev": 8.653}

### CC(N)C(F)(F)F

{"ion_formed": "CC([NH3+])C(F)(F)F", "atom": "N", "proton_affinity_ev": 8.904}